# Tautomeric equilibria (calculated, isolated molecules, 298.15 K, ±1.9 kJ/mol)

tautomer A,tautomer B,ΔH (A to B) (kJ/mol),ΔG (A to B) (kJ/mol),B at equilibrium (%)
COC(O)=CNCC(=O)O,COC(=O)CNCC(=O)O,-105.5,-106.2,>99
COC(=O)CNC=C(O)O,COC(=O)CNCC(=O)O,-83.3,-86.2,>99
COC(O)=CNC=C(O)O,COC(=O)CNCC(=O)O,-195.8,-194.4,>99
O=[N+]([O-])c1ccc(CC#CO)cc1,O=C=CCc1ccc([N+](=O)[O-])cc1,-127.8,-122.6,>99
C=CC(=CO)OC=N,C=CC(C=O)OC=N,-11.6,-13.6,>99
C=C(O)CS(C)=O,CC(O)=CS(C)=O,-17.6,-19.1,>99
CC(=O)CS(C)=O,CC(O)=CS(C)=O,15.8,18.0,<1